# Conformers (calculated, isolated molecules, atoms numbered as in the SMILES, hydrogens last, from a machine-learned potential, ±0.1 kcal/mol)

## O=C(NCO)c1cccc(-c2ccccc2)c1

conformer,shape,energy above the lowest (kcal/mol)
1,O1-C2-N3-C4 -5°; C2-N3-C4-O5 -64°; N3-C4-O5-H21 67°; O1-C2-C6-C7 -160°; C9-C10-C11-C12 142°; hydrogen bond O5-H···O1 2.28 Å,0.00
2,O1-C2-N3-C4 -5°; C2-N3-C4-O5 -64°; N3-C4-O5-H21 67°; O1-C2-C6-C7 18°; C9-C10-C11-C12 141°; hydrogen bond O5-H···O1 2.29 Å,0.17
3,O1-C2-N3-C4 4°; C2-N3-C4-O5 65°; N3-C4-O5-H21 -68°; O1-C2-C6-C7 -160°; C9-C10-C11-C12 143°; hydrogen bond O5-H···O1 2.30 Å,0.72
4,O1-C2-N3-C4 4°; C2-N3-C4-O5 66°; N3-C4-O5-H21 -67°; O1-C2-C6-C7 23°; C9-C10-C11-C12 41°,0.75

## NC[C@@H](C/C=N/O)c1nc2c([nH]1)CCO2

conformer,shape,energy above the lowest (kcal/mol)
1,H16-N1-C2-C3 -169°; N1-C2-C3-C4 -56°; C2-C3-C4-C5 -55°; C3-C4-C5-N6 106°; C5-N6-O7-H24 -177°; hydrogen bond N12-H···N1 2.16 Å,0.00
2,H16-N1-C2-C3 178°; N1-C2-C3-C4 170°; C2-C3-C4-C5 61°; C3-C4-C5-N6 -111°; C5-N6-O7-H24 178°; hydrogen bond N12-H···N1 2.09 Å,0.52
3,H16-N1-C2-C3 -68°; N1-C2-C3-C4 168°; C2-C3-C4-C5 -74°; C3-C4-C5-N6 -4°; C5-N6-O7-H24 179°; hydrogen bond N12-H···N1 2.11 Å,0.84
4,H16-N1-C2-C3 64°; N1-C2-C3-C4 179°; C2-C3-C4-C5 -161°; C3-C4-C5-N6 0°; C5-N6-O7-H24 -175°; hydrogen bond N12-H···N6 2.19 Å,1.85
5,H16-N1-C2-C3 -170°; N1-C2-C3-C4 -56°; C2-C3-C4-C5 -65°; C3-C4-C5-N6 -8°; C5-N6-O7-H24 178°; hydrogen bond N12-H···N1 2.14 Å,2.23